## Tautomeric equilibria, computed (isolated molecules, 298.15 K, ±0.02 eV)

tautomer A,tautomer B,ΔH (A to B) (eV),ΔG (A to B) (eV),B at equilibrium (%)
COC(=O)C1COC(N)C1,COC(O)=C1COC(N)C1,1.224,1.179,<1
CC(=O)C(N)C(=O)NCC(C)C,CC(O)=C(N)C(O)=NCC(C)C,0.565,0.605,<1
CC(=O)C(N)C(=O)NCC(C)C,CC(=O)C(=N)C(O)NCC(C)C,1.119,1.141,<1
CC(=O)C(N)C(=O)NCC(C)C,C=C(O)C(N)C(O)=NCC(C)C,1.029,1.098,<1